## Geometry, calculated (isolated molecules, Å, at the energy minimum)

### CP(C)C[C@@](N)(O)CN, C5H15N2OP

Rotational constants (GHz): 2.807, 0.720, 0.677

24
CP(C)C[C@@](N)(O)CN
H -1.21 -0.78 2.45
C -2.04 0.89 0.54
H 2.57 0.90 0.36
H -3.08 2.16 1.78
C -0.72 0.14 0.72
H -0.28 1.46 2.04
O 0.21 1.03 1.33
C 2.64 0.36 -0.58
C 1.64 -1.62 -2.27
H 3.66 0.01 -0.71
N -2.51 1.32 1.86
H -0.06 0.63 -1.27
H -2.75 0.25 0.01
H 1.43 -0.80 -2.96
H -3.10 0.61 2.27
H -0.82 -0.96 -1.10
P 1.51 -1.09 -0.52
N -0.97 -1.05 1.50
H 2.64 -2.00 -2.46
H -1.84 1.77 -0.06
C -0.13 -0.25 -0.63
H 0.93 -2.43 -2.46
H 2.38 1.03 -1.40
H -0.12 -1.59 1.56

### CCc1cc(S[C@@]2(OCO)SCC[C@@H]2C)ccc1/C=N/OC, C16H23NO3S2

Rotational constants (GHz): 0.421, 0.120, 0.109

45
CCc1cc(S[C@@]2(OCO)SCC[C@@H]2C)ccc1/C=N/OC
H 1.32 -1.60 -6.46
C 0.82 -0.78 0.76
O -2.06 -1.94 1.89
H -2.79 -3.79 2.11
C 1.47 -0.09 -1.87
C -3.31 0.47 1.78
H -3.60 1.48 1.49
C 1.72 0.25 0.50
N 1.23 -0.33 -4.23
C 0.57 -1.12 -1.60
C -1.80 0.43 2.03
C 3.02 1.75 -1.01
C 1.80 0.26 -3.26
H -1.28 0.62 1.09
H 3.74 1.52 -1.80
S -1.70 -0.91 4.37
H -0.29 1.51 3.11
H -0.02 -0.43 -6.45
O -0.85 -3.93 1.67
H 3.00 3.88 -1.48
C 2.30 3.06 -1.34
H 3.61 1.89 -0.10
C 1.06 -0.54 -6.50
O 1.69 0.17 -5.45
C -1.86 0.90 4.44
H -1.70 -3.26 3.42
H 0.13 -1.65 -2.43
H -1.79 2.42 2.89
H 2.16 0.79 1.33
H -0.01 -3.55 1.97
H -0.44 -2.29 -0.11
C -1.37 1.43 3.09
H 2.53 1.04 -3.46
H 1.62 3.32 -0.53
C -1.87 -3.27 2.34
H -3.87 0.19 2.67
H -3.59 -0.21 0.98
H 1.44 -0.10 -7.42
H 1.70 2.96 -2.25
H -1.27 1.28 5.27
C -1.36 -0.94 2.56
C 2.07 0.60 -0.81
H -2.91 1.15 4.62
S 0.48 -1.15 2.46
C 0.25 -1.48 -0.30

### CCc1cc(S[C@@]2(OCO)SCC[C@H]2C)ccc1/C=N/OC, C16H23NO3S2

Rotational constants (GHz): 0.446, 0.109, 0.101

45
CCc1cc(S[C@@]2(OCO)SCC[C@H]2C)ccc1/C=N/OC
C 0.88 -0.23 -2.23
H -0.31 -3.41 -2.47
C 0.72 0.86 -1.37
C -0.22 0.85 -0.36
O 3.53 0.63 -4.50
S -2.68 -0.02 3.89
O -1.46 1.83 2.29
H 1.18 -2.83 -3.18
H 2.00 -1.04 -3.97
H 3.79 2.66 -4.79
C 0.14 -2.56 -2.98
C -0.16 -0.01 2.96
C 0.07 -1.36 -2.07
H 5.03 1.57 -5.44
C -1.01 -0.28 -0.17
C -0.86 -1.37 -1.02
H 0.82 0.13 4.90
C 4.37 1.76 -4.60
H 0.57 0.52 2.34
C -0.09 0.48 4.41
O -2.99 3.13 3.47
N 2.66 0.82 -3.43
C 1.89 -0.19 -3.29
C -1.56 0.44 2.50
H -1.20 -1.07 5.46
H -3.26 2.40 4.04
C -2.67 2.56 2.24
S -2.27 -0.44 1.07
H 1.35 1.72 -1.51
H -1.61 0.57 5.97
H -1.65 -2.08 -4.11
H 0.12 -1.83 1.81
C -0.60 -2.32 -4.30
H -1.46 -2.26 -0.87
C -1.33 -0.04 5.12
H -0.09 1.57 4.42
H -2.49 3.38 1.55
H 4.96 1.89 -3.69
H -3.46 1.91 1.86
H 1.03 -1.76 3.32
H -0.71 -2.08 3.35
C 0.08 -1.51 2.85
H -0.17 -1.48 -4.84
H -0.34 1.71 0.29
H -0.55 -3.20 -4.94

### CCc1cc(S[C@@]2(OCO)SCC[C@H]2C)ccc1/C=N\OC, C16H23NO3S2

Rotational constants (GHz): 0.448, 0.127, 0.111

45
CCc1cc(S[C@@]2(OCO)SCC[C@H]2C)ccc1/C=N\OC
S -0.16 1.14 -4.27
H 1.57 -1.37 -3.73
H 1.36 1.09 0.43
H 1.75 -1.32 2.88
C 0.42 0.73 0.80
O -1.82 -1.58 -3.92
H 1.20 -0.18 -5.77
C 0.36 0.04 2.00
H -1.58 -0.92 -4.58
H -4.17 -1.89 5.50
H 1.84 -0.29 -1.59
C 1.65 0.36 -2.45
O -0.41 -0.73 -2.28
H 3.50 1.45 -2.36
S -0.63 1.84 -1.50
H -2.29 -0.02 -2.66
H 3.11 -0.04 1.23
H -2.86 0.73 -0.08
H 1.48 0.13 3.81
C -2.05 -0.12 1.72
H -0.05 -1.69 4.02
C -3.96 -0.84 5.37
C 1.62 -0.24 2.79
C -1.75 -0.96 -2.68
H 3.09 -0.46 -3.87
C -1.96 0.54 0.51
C 1.40 0.44 -4.90
C -0.73 0.97 0.04
C 2.01 -0.37 -3.75
C 2.89 0.36 2.22
H 2.05 1.26 -5.20
H -4.87 -0.30 5.09
H 2.18 2.36 -3.10
H -2.16 -1.66 -1.95
N -1.88 -1.32 4.59
H -3.56 -0.42 6.29
C -0.90 -0.39 2.47
O -3.05 -0.64 4.29
H 2.22 2.16 -1.37
H 3.74 0.12 2.87
C 0.13 0.54 -2.55
C -0.95 -1.16 3.73
H 2.83 1.45 2.15
C 2.43 1.66 -2.31
H -3.01 -0.46 2.08

### Cc1ccc2c(C(F)(F)F)c[nH]c2c1, C10H8F3N

Rotational constants (GHz): 1.589, 0.425, 0.357

22
Cc1ccc2c(C(F)(F)F)c[nH]c2c1
C -0.45 1.68 0.03
C 0.47 1.75 1.05
C 1.17 0.59 1.44
H -2.15 0.72 -2.07
C 0.74 3.05 1.77
H 0.44 2.98 2.81
C -1.39 -1.23 -1.88
F -0.18 -3.75 0.18
H 1.52 -1.51 1.15
H -1.97 -1.71 -2.65
C -0.46 -1.77 -1.04
F 1.28 -3.31 -1.32
C -0.02 -3.18 -1.03
C 0.03 -0.71 -0.20
C 0.97 -0.63 0.84
F -0.70 -3.92 -1.91
N -1.52 0.10 -1.61
H 0.20 3.87 1.31
H 1.90 0.67 2.25
C -0.67 0.45 -0.58
H 1.80 3.29 1.75
H -1.00 2.57 -0.28

### C=CCc1ccc(OC)o1, C8H10O2

Rotational constants (GHz): 5.408, 0.607, 0.559

20
C=CCc1ccc(OC)o1
H 1.34 -3.27 -3.41
C 1.56 -2.58 -2.61
H 2.20 -1.77 -2.98
H -2.47 0.16 0.97
C 1.45 -0.64 -0.50
H 2.49 -0.86 -0.62
O -0.77 -0.68 -0.79
H -2.06 1.65 0.14
C 0.84 0.26 0.44
H 1.33 0.88 1.17
H 2.06 -3.09 -1.79
C -1.33 1.54 2.13
H -1.12 3.27 3.32
C -1.67 0.90 0.83
H -1.00 0.87 2.92
C -1.38 2.85 2.36
C -0.50 0.21 0.23
O 0.31 -2.06 -2.19
H -1.69 3.54 1.58
C 0.41 -1.17 -1.20